Reaction energies (calculated, gas phase, 298.15 K, machine-learned potential, ±0.6 kcal/mol):

reaction                                            reaction enthalpy (kcal/mol)  ΔG (kcal/mol)
O=C1C(CO)CCC1C1CC1 + [H][H] ⇌ CC(C)C1CCC(CO)C1=O    -38.1                         -29.9
CS(=O)(=O)CC=NCC1CC1 + [H][H] ⇌ CCCCN=CCS(C)(=O)=O  -35.4                         -27.7
C#CCC(Br)CO ⇌ C#CCC(=C)Br + O                       11.0                          -0.3